Relaxed molecules: calculated positions (Å); atoms in the order of the SMILES, hydrogens last

## C=C/C=C/[C@H](OC=C)OC(F)(F)F

Bonds of each atom but hydrogen, with their lengths:
C1: C2 1.337, H14 1.082, H15 1.079
C2: C1 1.337, C3 1.452, H16 1.083
C3: C2 1.452, C4 1.336, H17 1.086
C4: C3 1.336, C5 1.486, H18 1.082
C5: C4 1.486, O6 1.386, O9 1.450, H19 1.092
O6: C5 1.386, C7 1.369
C7: O6 1.369, C8 1.328, H20 1.079
C8: C7 1.328, H21 1.077, H22 1.079
O9: C5 1.450, C10 1.338
C10: O9 1.338, F11 1.335, F12 1.343, F13 1.320
F11: C10 1.335
F12: C10 1.343
F13: C10 1.320

22
C=C/C=C/[C@H](OC=C)OC(F)(F)F
C -2.388 -2.154 -2.726
C -2.329 -1.516 -1.552
C -1.099 -0.974 -1.003
C -1.030 -0.323 0.162
C 0.251 0.207 0.697
O 0.413 -0.286 1.982
C 1.658 -0.212 2.546
C 2.753 0.350 2.046
O 0.202 1.650 0.835
C 0.536 2.382 -0.234
F -0.295 2.218 -1.266
F 1.765 2.094 -0.693
F 0.517 3.655 0.115
H -1.501 -2.296 -3.329
H -3.319 -2.545 -3.107
H -3.228 -1.382 -0.963
H -0.196 -1.114 -1.590
H -1.905 -0.157 0.776
H 1.101 -0.054 0.063
H 1.645 -0.706 3.505
H 2.789 0.877 1.107
H 3.659 0.287 2.628

## CC(=O)C[C@](N)(O)CN(C)C

Bonds of each atom but hydrogen, with their lengths:
C1: C2 1.503, H12 1.090, H13 1.085, H14 1.090
C2: C1 1.503, O3 1.217, C4 1.512
O3: C2 1.217
C4: C2 1.512, C5 1.528, H15 1.092, H16 1.095
C5: C4 1.528, N6 1.441, O7 1.428, C8 1.528
N6: C5 1.441, H17 1.011, H18 1.014
O7: C5 1.428, H19 0.964
C8: C5 1.528, N9 1.455, H20 1.099, H21 1.090
N9: C8 1.455, C10 1.456, C11 1.453
C10: N9 1.456, H22 1.084, H23 1.102, H24 1.089
C11: N9 1.453, H25 1.101, H26 1.089, H27 1.088

27
CC(=O)C[C@](N)(O)CN(C)C
C 0.669 -2.982 2.782
C 0.058 -1.702 2.285
O -0.514 -0.938 3.040
C 0.190 -1.422 0.805
C -0.115 0.023 0.414
N 0.839 0.898 1.047
O -1.477 0.315 0.727
C 0.041 0.175 -1.098
N -0.051 1.557 -1.543
C -1.424 1.950 -1.825
C 0.777 1.783 -2.715
H 0.354 -3.819 2.159
H 0.387 -3.153 3.816
H 1.754 -2.911 2.703
H 1.199 -1.693 0.489
H -0.503 -2.094 0.289
H 0.650 0.967 2.038
H 0.739 1.816 0.629
H -1.559 0.172 1.677
H -0.703 -0.464 -1.595
H 1.033 -0.200 -1.351
H -2.041 1.786 -0.949
H -1.844 1.375 -2.666
H -1.448 3.006 -2.088
H 0.462 1.173 -3.576
H 0.713 2.831 -3.004
H 1.815 1.551 -2.486